## Tautomers, computed (isolated molecules, 298.15 K, ±4 kJ/mol)

{"tautomer_a": "CC(C)(C)c1c(C#N)cccc1C=NO", "tautomer_b": "CC(C)(C)c1c(C#N)cccc1CN=O", "delta_h_a_to_b_kj_per_mol": 73.8, "delta_g_a_to_b_kj_per_mol": 74.5, "b_at_equilibrium": "<1"}
{"tautomer_a": "CC(C)(C)c1c(C(=O)NC2CCCCN2)ccc2c1CCCC2", "tautomer_b": "CC(C)(C)C1=C2CCCC=C2C=CC1C(=O)NC1CCCCN1", "delta_h_a_to_b_kj_per_mol": 72.2, "delta_g_a_to_b_kj_per_mol": 72.7, "b_at_equilibrium": "<1"}
{"tautomer_a": "CC(C)(C)c1c(C(=O)NC2CCCCN2)ccc2c1CCCC2", "tautomer_b": "CC(C)(C)c1c2c(ccc1=C(O)NC1CCCCN1)=CCCC2", "delta_h_a_to_b_kj_per_mol": 170.7, "delta_g_a_to_b_kj_per_mol": 171.9, "b_at_equilibrium": "<1"}
{"tautomer_a": "CC(C)(C)c1c(C(=O)NC2CCCCN2)ccc2c1CCCC2", "tautomer_b": "CC(C)(C)C1=C2CCCC=C2C=CC1C(O)=NC1CCCCN1", "delta_h_a_to_b_kj_per_mol": 114.2, "delta_g_a_to_b_kj_per_mol": 117.4, "b_at_equilibrium": "<1"}
{"tautomer_a": "CC(C)(C)c1c(C(=O)NC2CCCCN2)ccc2c1CCCC2", "tautomer_b": "CC(C)(C)c1c(C(O)=NC2CCCCN2)ccc2c1CCCC2", "delta_h_a_to_b_kj_per_mol": 43.6, "delta_g_a_to_b_kj_per_mol": 47.0, "b_at_equilibrium": "<1"}